Computed conformers (gas phase, atoms numbered as in the SMILES, hydrogens last, from a machine-learned potential, ±0.4 kJ/mol)

c1ccc(Cc2cccc(OCC3CC3)c2)cc1

{"conformer": "1", "shape": "C3-C4-C5-C6 -117°; C4-C5-C6-C7 -141°; C9-C10-O11-C12 179°; C10-O11-C12-C13 -179°; O11-C12-C13-C14 82°", "delta_e_kj_per_mol": 0.00}
{"conformer": "2", "shape": "C3-C4-C5-C6 -119°; C4-C5-C6-C7 61°; C9-C10-O11-C12 4°; C10-O11-C12-C13 178°; O11-C12-C13-C14 82°", "delta_e_kj_per_mol": 1.64}
{"conformer": "3", "shape": "C3-C4-C5-C6 121°; C4-C5-C6-C7 121°; C9-C10-O11-C12 -1°; C10-O11-C12-C13 -180°; O11-C12-C13-C14 79°", "delta_e_kj_per_mol": 2.42}
{"conformer": "4", "shape": "C3-C4-C5-C6 130°; C4-C5-C6-C7 106°; C9-C10-O11-C12 2°; C10-O11-C12-C13 177°; O11-C12-C13-C14 81°", "delta_e_kj_per_mol": 2.58}
{"conformer": "5", "shape": "C3-C4-C5-C6 -76°; C4-C5-C6-C7 -79°; C9-C10-O11-C12 4°; C10-O11-C12-C13 177°; O11-C12-C13-C14 83°", "delta_e_kj_per_mol": 2.70}

C#CCc1cccc(OP(=O)(O)O)c1

{"conformer": "1", "shape": "C2-C3-C4-C5 2°; C7-C8-O9-P10 56°; C8-O9-P10-O11 -61°; O9-P10-O12-H21 -149°; O9-P10-O13-H22 111°", "delta_e_kj_per_mol": 0.00}
{"conformer": "2", "shape": "C2-C3-C4-C5 -93°; C7-C8-O9-P10 -121°; C8-O9-P10-O11 -60°; O9-P10-O12-H21 -147°; O9-P10-O13-H22 111°", "delta_e_kj_per_mol": 1.94}
{"conformer": "3", "shape": "C2-C3-C4-C5 -101°; C7-C8-O9-P10 138°; C8-O9-P10-O11 64°; O9-P10-O12-H21 -118°; O9-P10-O13-H22 143°", "delta_e_kj_per_mol": 2.15}
{"conformer": "4", "shape": "C2-C3-C4-C5 77°; C7-C8-O9-P10 57°; C8-O9-P10-O11 -60°; O9-P10-O12-H21 -149°; O9-P10-O13-H22 111°", "delta_e_kj_per_mol": 2.21}
{"conformer": "5", "shape": "C2-C3-C4-C5 -82°; C7-C8-O9-P10 -53°; C8-O9-P10-O11 61°; O9-P10-O12-H21 148°; O9-P10-O13-H22 -109°", "delta_e_kj_per_mol": 2.29}

CN(C)c1cccc(OP(=O)(O)O)c1

{"conformer": "1", "shape": "C1-N2-C4-C5 18°; C7-C8-O9-P10 129°; C8-O9-P10-O11 64°; O9-P10-O12-H24 145°; O9-P10-O13-H25 -115°", "delta_e_kj_per_mol": 0.00}
{"conformer": "2", "shape": "C1-N2-C4-C5 19°; C7-C8-O9-P10 -52°; C8-O9-P10-O11 64°; O9-P10-O12-H24 145°; O9-P10-O13-H25 -117°", "delta_e_kj_per_mol": 1.90}
{"conformer": "3", "shape": "C1-N2-C4-C5 -164°; C7-C8-O9-P10 50°; C8-O9-P10-O11 -62°; O9-P10-O12-H24 -46°; O9-P10-O13-H25 -139°", "delta_e_kj_per_mol": 5.55}

CP(C)c1cccc(OP(=O)(O)O)c1

{"conformer": "1", "shape": "C1-P2-C4-C5 174°; C7-C8-O9-P10 122°; C8-O9-P10-O11 61°; O9-P10-O12-H24 -115°; O9-P10-O13-H25 146°", "delta_e_kj_per_mol": 0.00}
{"conformer": "2", "shape": "C1-P2-C4-C5 -133°; C7-C8-O9-P10 58°; C8-O9-P10-O11 -63°; O9-P10-O12-H24 -146°; O9-P10-O13-H25 118°", "delta_e_kj_per_mol": 0.91}
{"conformer": "3", "shape": "C1-P2-C4-C5 51°; C7-C8-O9-P10 -57°; C8-O9-P10-O11 62°; O9-P10-O12-H24 -114°; O9-P10-O13-H25 146°", "delta_e_kj_per_mol": 1.72}
{"conformer": "4", "shape": "C1-P2-C4-C5 74°; C7-C8-O9-P10 133°; C8-O9-P10-O11 60°; O9-P10-O12-H24 141°; O9-P10-O13-H25 49°", "delta_e_kj_per_mol": 3.16}
{"conformer": "5", "shape": "C1-P2-C4-C5 135°; C7-C8-O9-P10 146°; C8-O9-P10-O11 61°; O9-P10-O12-H24 -49°; O9-P10-O13-H25 -124°", "delta_e_kj_per_mol": 4.80}

C[S@@](=O)c1cccc(OP(=O)(O)O)c1

{"conformer": "1", "shape": "C1-S2-C4-C5 -108°; C7-C8-O9-P10 -137°; C8-O9-P10-O11 -61°; O9-P10-O12-H21 -147°; O9-P10-O13-H22 110°", "delta_e_kj_per_mol": 0.00}
{"conformer": "2", "shape": "C1-S2-C4-C5 79°; C7-C8-O9-P10 54°; C8-O9-P10-O11 -61°; O9-P10-O12-H21 -150°; O9-P10-O13-H22 111°", "delta_e_kj_per_mol": 1.39}
{"conformer": "3", "shape": "C1-S2-C4-C5 -112°; C7-C8-O9-P10 120°; C8-O9-P10-O11 55°; O9-P10-O12-H21 144°; O9-P10-O13-H22 51°", "delta_e_kj_per_mol": 1.99}
{"conformer": "4", "shape": "C1-S2-C4-C5 87°; C7-C8-O9-P10 -103°; C8-O9-P10-O11 -53°; O9-P10-O12-H21 102°; O9-P10-O13-H22 -151°", "delta_e_kj_per_mol": 2.93}
{"conformer": "5", "shape": "C1-S2-C4-C5 85°; C7-C8-O9-P10 -175°; C8-O9-P10-O11 54°; O9-P10-O12-H21 148°; O9-P10-O13-H22 -104°", "delta_e_kj_per_mol": 3.41}

Nc1ccc(-c2cccc(OP(=O)(O)O)c2)cc1

{"conformer": "1", "shape": "H19-N1-C2-C3 -28°; C4-C5-C6-C7 34°; C9-C10-O11-P12 119°; C10-O11-P12-O13 59°; O11-P12-O14-H26 -110°", "delta_e_kj_per_mol": 0.00}
{"conformer": "2", "shape": "H19-N1-C2-C3 -157°; C4-C5-C6-C7 35°; C9-C10-O11-P12 125°; C10-O11-P12-O13 60°; O11-P12-O14-H26 148°", "delta_e_kj_per_mol": 0.07}
{"conformer": "3", "shape": "H19-N1-C2-C3 28°; C4-C5-C6-C7 143°; C9-C10-O11-P12 -59°; C10-O11-P12-O13 63°; O11-P12-O14-H26 -118°", "delta_e_kj_per_mol": 1.23}
{"conformer": "4", "shape": "H19-N1-C2-C3 -155°; C4-C5-C6-C7 -35°; C9-C10-O11-P12 132°; C10-O11-P12-O13 63°; O11-P12-O14-H26 145°", "delta_e_kj_per_mol": 1.27}
{"conformer": "5", "shape": "H19-N1-C2-C3 -157°; C4-C5-C6-C7 36°; C9-C10-O11-P12 61°; C10-O11-P12-O13 -61°; O11-P12-O14-H26 115°", "delta_e_kj_per_mol": 1.28}